# Effects of one substituent (calculated, gas phase, 298.15 K, from a machine-learned potential, ±0.019 eV)

## Deprotonation enthalpy

substituent,molecule,product,deprotonation enthalpy (eV)
formyl,N#CCSCC=O,N#CCS[CH-]C=O,14.786
methoxycarbonyl,COC(=O)CSCC#N,COC(=O)[CH-]SCC#N,15.092
methylsulfonyl,CS(=O)(=O)CSCC#N,CS(=O)(=O)[CH-]SCC#N,14.854
nitro,N#CCSC[N+](=O)[O-],N#CCS[CH-][N+](=O)[O-],14.527
carboxy,N#CCSCC(=O)O,N#CCS[CH-]C(=O)O,14.921
carbamoyl,N#CCSCC(N)=O,N#CCS[CH-]C(N)=O,15.098
acetyl,CC(=O)CSCC#N,CC(=O)[CH-]SCC#N,14.919

substituent,molecule,product,deprotonation enthalpy (eV)
chloro,OCC(Cl)Cl,[O-]CC(Cl)Cl,15.690
ethyl,CCC(Cl)CO,CCC(Cl)C[O-],15.897
methylthio,CSC(Cl)CO,CSC(Cl)C[O-],15.745
4-pyridyl,OCC(Cl)c1ccncc1,[O-]CC(Cl)c1ccncc1,15.543
fluoro,OCC(F)Cl,[O-]CC(F)Cl,15.757
4-nitrophenyl,O=[N+]([O-])c1ccc(C(Cl)CO)cc1,O=[N+]([O-])c1ccc(C(Cl)C[O-])cc1,15.343
acetyl,CC(=O)C(Cl)CO,CC(=O)C(Cl)C[O-],15.556
2-furyl,OCC(Cl)c1ccco1,[O-]CC(Cl)c1ccco1,15.766
bromo,OCC(Cl)Br,[O-]CC(Cl)Br,15.619
amino,NC(Cl)CO,NC(Cl)C[O-],15.840
2-thienyl,OCC(Cl)c1cccs1,[O-]CC(Cl)c1cccs1,15.579
aminomethyl,NCC(Cl)CO,NCC(Cl)C[O-],15.663

## Proton affinity

substituent,molecule,product,proton affinity (eV)
hydroxymethyl,COP(=O)(CCO)OC,COP(=O)(CCO)[OH+]C,8.542
2-hydroxyethyl,COP(=O)(CCCO)OC,COP(=O)(CCCO)[OH+]C,8.770
H,COP(C)(=O)OC,COP(C)(=O)[OH+]C,7.975
cyclobutyl,COP(=O)(CC1CCC1)OC,COP(=O)(CC1CCC1)[OH+]C,8.249
4-pyridyl,COP(=O)(Cc1ccncc1)OC,COP(=O)(Cc1ccncc1)[OH+]C,7.978
bromo,COP(=O)(CBr)OC,COP(=O)(CBr)[OH+]C,7.940
methyl,CCP(=O)(OC)OC,CCP(=O)(OC)[OH+]C,8.056
4-chlorophenyl,COP(=O)(Cc1ccc(Cl)cc1)OC,COP(=O)(Cc1ccc(Cl)cc1)[OH+]C,8.115
methylthio,COP(=O)(CSC)OC,COP(=O)(CSC)[OH+]C,8.255
4-methylphenyl,COP(=O)(Cc1ccc(C)cc1)OC,COP(=O)(Cc1ccc(C)cc1)[OH+]C,8.300
cyclopropyl,COP(=O)(CC1CC1)OC,COP(=O)(CC1CC1)[OH+]C,8.238
2-thienyl,COP(=O)(Cc1cccs1)OC,COP(=O)(Cc1cccs1)[OH+]C,8.235